Computed geometry of OCC[C@H]1C[C@H]2CCCCC[C@H]2[C@@H](Br)C1, C13H23BrO (isolated molecules, Å, at the energy minimum)

Rotational constants (GHz): 0.466, 0.323, 0.208

38
C13H23BrO
H -1.53 1.67 0.69
C 0.11 -0.55 1.00
C 1.10 -1.67 -2.57
H -0.04 -1.66 -4.40
H -0.04 -2.24 -0.86
C -0.20 -1.43 -3.34
H 1.05 0.98 2.16
H -1.77 -0.04 -3.75
C 0.89 -0.39 -0.30
H -0.50 2.80 1.55
H 0.57 -1.36 1.58
H 1.51 -2.63 -2.89
H 1.39 2.24 0.05
H 1.68 -2.35 -0.60
H 1.03 0.57 4.97
H -0.99 -0.55 4.92
H -1.59 1.40 -1.86
H 1.08 0.99 -1.94
Br -0.15 3.63 -1.26
C -0.99 0.49 -1.82
O 1.02 -0.26 4.48
C -0.50 1.87 0.98
H -0.17 0.67 -3.78
H -0.90 1.51 3.61
C -0.80 -0.04 -3.24
H -0.30 -1.48 3.60
C 0.36 0.79 -1.14
H -1.84 0.28 2.79
H -1.56 -0.24 -1.23
C 0.36 2.02 -0.25
H 1.92 -0.14 -0.04
H 1.85 -0.92 -2.84
C 0.04 0.73 1.84
C -0.32 -0.50 4.06
H -0.94 -2.16 -2.98
H -0.91 -0.87 0.77
C -0.82 0.55 3.09
C 0.90 -1.73 -1.05